## Computed proton affinities (gas phase, 298.15 K, machine-learned potential, ±3 kJ/mol)

### CC(=O)Oc1cc2ccccc2o1

| ion formed | atom | proton affinity (kJ/mol) |
| --- | --- | --- |
| CC(=[OH+])Oc1cc2ccccc2o1 | O | 819.0 |

### CC(=O)Oc1ccc2cc(C(C)=O)oc2c1

| ion formed | atom | proton affinity (kJ/mol) |
| --- | --- | --- |
| CC(=O)Oc1ccc2cc(C(C)=[OH+])oc2c1 | O | 893.1 |
| CC(=O)c1cc2ccc(OC(C)=[OH+])cc2o1 | O | 828.3 |
| CC(=O)[OH+]c1ccc2cc(C(C)=O)oc2c1 | O | 752.9 |

### CC(=O)Oc1ccc2cc(C(F)(F)F)oc2c1

| ion formed | atom | proton affinity (kJ/mol) |
| --- | --- | --- |
| CC(=[OH+])Oc1ccc2cc(C(F)(F)F)oc2c1 | O | 812.0 |

### CC(=O)Oc1ccc2cc(C)oc2c1

| ion formed | atom | proton affinity (kJ/mol) |
| --- | --- | --- |
| CC(=[OH+])Oc1ccc2cc(C)oc2c1 | O | 854.3 |
| CC(=O)[OH+]c1ccc2cc(C)oc2c1 | O | 775.1 |

### CC(=O)Oc1ccc2cc(CN)oc2c1

| ion formed | atom | proton affinity (kJ/mol) |
| --- | --- | --- |
| CC(=O)Oc1ccc2cc(C[NH3+])oc2c1 | N | 916.0 |
| CC(=[OH+])Oc1ccc2cc(CN)oc2c1 | O | 854.4 |
| CC(=O)[OH+]c1ccc2cc(CN)oc2c1 | O | 775.0 |

### CC(=O)Oc1ccc2cc(CO)oc2c1

| ion formed | atom | proton affinity (kJ/mol) |
| --- | --- | --- |
| CC(=[OH+])Oc1ccc2cc(CO)oc2c1 | O | 849.9 |
| CC(=O)[OH+]c1ccc2cc(CO)oc2c1 | O | 770.5 |

### CC(=O)Oc1ccc2cc(N)oc2c1

| ion formed | atom | proton affinity (kJ/mol) |
| --- | --- | --- |
| CC(=[OH+])Oc1ccc2cc(N)oc2c1 | O | 865.0 |
| CC(=O)Oc1ccc2cc([NH3+])oc2c1 | N | 847.5 |
| CC(=O)[OH+]c1ccc2cc(N)oc2c1 | O | 785.2 |

### CC(=O)Oc1ccc2cc(S(C)(=O)=O)oc2c1

| ion formed | atom | proton affinity (kJ/mol) |
| --- | --- | --- |
| CC(=O)Oc1ccc2cc(S(C)(=O)=[OH+])oc2c1 | O | 826.0 |
| CC(=[OH+])Oc1ccc2cc(S(C)(=O)=O)oc2c1 | O | 823.1 |